**Conformers of CS(=O)(=O)c1cc(S)ccc1C(=O)N[C@H]1CCOCN1 (computed, isolated molecules, atoms numbered as in the SMILES, hydrogens last, from a machine-learned potential, ±0.4 kJ/mol)**

conformer: shape, relative energy (kJ/mol)
1: C1-S2-C5-C6 122°; C6-C7-S8-H25 2°; C10-C11-C12-O13 -49°; C11-C12-N14-C15 168°; C12-N14-C15-C16 147°; N14 on C15 equatorial; hydrogen bond N14-H···O4 2.03 Å, 0.0
2: C1-S2-C5-C6 106°; C6-C7-S8-H25 0°; C10-C11-C12-O13 -103°; C11-C12-N14-C15 19°; C12-N14-C15-C16 131°; N14 on C15 equatorial, 4.4
3: C1-S2-C5-C6 105°; C6-C7-S8-H25 -179°; C10-C11-C12-O13 -103°; C11-C12-N14-C15 20°; C12-N14-C15-C16 132°; N14 on C15 equatorial, 5.4
4: C1-S2-C5-C6 103°; C6-C7-S8-H25 -179°; C10-C11-C12-O13 -108°; C11-C12-N14-C15 163°; C12-N14-C15-C16 140°; N14 on C15 equatorial; hydrogen bond N20-H···O4 2.30 Å, 6.5
5: C1-S2-C5-C6 -104°; C6-C7-S8-H25 -179°; C10-C11-C12-O13 111°; C11-C12-N14-C15 -176°; C12-N14-C15-C16 72°; N14 on C15 equatorial, 8.5